## Enthalpies of isomers, computed (isolated molecules, 298.15 K)

### C9H15NO3 (±0.2 kcal/mol)

isomer: enthalpy above the lowest of these (kcal/mol)
- COC(=O)[C@@H]1CC[C@@H](C(N)=O)CC1: 0.0
- COC(=O)[C@@H]1CC[C@H](C(N)=O)CC1: 1.2

### C15H15ClO (±0.7 kcal/mol)

- Cc1ccc(C[C@H](Cl)Oc2ccccc2)cc1: 0.0
- COc1ccc([C@H](Cl)Cc2ccccc2)cc1: 4.5
- Clc1ccc(COCCc2ccccc2)cc1: 7.3
- CC(=O)C/C=C/C=C/C=C/c1ccc(Cl)cc1: 26.4
- C=C[C@H](OC/C=C\C#CC)c1ccc(Cl)cc1: 70.3

### C6H13FN2O (±0.5 kcal/mol)

- CC(C)CNC(=O)[C@H](N)F: 0.0
- CN(C)N1CCO[C@H](F)C1: 56.0

### C9H14FNO4 (±0.2 kcal/mol)

- CC(C)[C@]1(F)[C@H](C(=O)O)CO[C@H]1C(N)=O: 0.0
- CC(C)[C@]1(F)[C@H](C(=O)O)CO[C@@H]1C(N)=O: 0.5
- CC(C)[C@@]1(F)[C@H](C(=O)O)CO[C@@H]1C(N)=O: 0.5
- CC(C)[C@]1(F)[C@@H](C(=O)O)CO[C@@H]1C(N)=O: 1.1

### C8H9F3O3S (±0.7 kcal/mol)

- CO[C@](O)(Cc1cccs1)OC(F)(F)F: 0.0
- O[C@H](COC(F)(F)F)[C@H](O)c1cccs1: 2.7
- CS(=O)(=O)[C@@H]1C=C[C@H](OC(F)(F)F)C=C1: 20.5
- C=C[C@H](S/C=C\OC(F)(F)F)C(=O)OC: 26.1

### C13H18 (±0.2 kcal/mol)

- CC(C)(C)C/C=C/c1ccccc1: 0.0
- CC(C)(C)C/C=C\c1ccccc1: 2.2

### C7H11F2N (±0.2 kcal/mol)

- C=CCN(C)/C=C/C(F)F: 0.0
- C=CCN(C)/C=C\C(F)F: 4.4

### C18H20N4O2 (±1 kcal/mol)

- CN(C(=O)Oc1c(C(C)(C)C)ccc2ccccc12)c1ncn[nH]1: 0.0
- NC(=O)[C@H]1CN[C@@](C=O)(CCc2ccccc2)Cc2cncnc21: 8.2
- O=C[C@]12NCC[C@@]1(C(=O)Nc1cccc3ccccc13)CNCN2: 13.2